Electron affinities of radicals, calculated (isolated molecules, 298.15 K, ±0.5 kcal/mol)

radical           anion             electron affinity (kcal/mol)
CSC=C[CH]C(N)=O   CSC=C[CH-]C(N)=O  39.9
CSC=CCC([NH])=O   CSC=CCC([NH-])=O  69.0
C1=N[N]c2cccnc21  c1cnc2cn[n-]c2c1  71.9